Electron affinities of radicals (computed, isolated molecules, 298.15 K, machine-learned potential, ±2 kJ/mol)

radical                         anion                          electron affinity (kJ/mol)
C[Si](C)(C)C([O])CCF            C[Si](C)(C)C([O-])CCF          181
N#C[C]1CC(C(F)(F)F)C(=O)O1      N#C[C-]1CC(C(F)(F)F)C(=O)O1    212
N#CC1C[C](C(F)(F)F)C(=O)O1      N#CC1C[C-](C(F)(F)F)C(=O)O1    317
[NH]C1CCN(Cl)C(=O)C1            [NH-]C1CCN(Cl)C(=O)C1          150
NC1[CH]C(=O)N(Cl)CC1            NC1[CH-]C(=O)N(Cl)CC1          192
COC(=O)[CH]O                    COC(=O)[CH-]O                  112
COC(=O)C[O]                     COC(=O)C[O-]                   224
O=Cc1ccc(N=C(F)C2=CC=C[N]2)cc1  O=Cc1ccc(N=C(F)c2ccc[n-]2)cc1  312
[O]CC1CCN(Cl)CC1                [O-]CC1CCN(Cl)CC1              209
COCOC(=O)[C](N)OC(C)=O          COCOC(=O)[C-](N)OC(C)=O        155
[CH2]C(=O)OC(N)C(=O)OCOC        [CH2-]C(=O)OC(N)C(=O)OCOC      214